**Reaction energies (calculated, gas phase, 298.15 K, ±0.7 kcal/mol)**

| reaction | type | heat of reaction (kcal/mol) |
| --- | --- | --- |
| N#Cc1cncc(C(=O)O)c1 + methane, C = hydrogen cyanide, C#N + Cc1cncc(C(=O)O)c1 | exchange of groups with methane | 5.7 |
| N#Cc1cncc(C(=O)O)c1 = 3-cyanopyridine, N#Cc1cccnc1 + carbon dioxide, O=C=O | loss of carbon dioxide | -6.2 |
| N#Cc1cncc(C(=O)O)c1 + chlorine, ClCl = N#Cc1cc(C(=O)O)cnc1Cl + hydrogen chloride, Cl | chlorination of the aromatic ring | -28.6 |
| N#Cc1cncc(C(=O)O)c1 + nitric acid, O[N+](=O)[O-] = N#Cc1cc(C(=O)O)cnc1[N+](=O)[O-] + water, O | nitration of the aromatic ring with nitric acid | -21.1 |
| N#Cc1cncc(C(=O)O)c1 + nitric acid, O[N+](=O)[O-] = N#Cc1cnc([N+](=O)[O-])c(C(=O)O)c1 + water, O | nitration of the aromatic ring with nitric acid | -20.3 |
| N#Cc1cncc(C(=O)O)c1 + methylamine, CN = CNC(=O)c1cncc(C#N)c1 + water, O | condensation of the acid with methylamine | -6.7 |
| N#Cc1cncc(C(=O)O)c1 + methane, C = Cc1cncc(C#N)c1 + formic acid, O=CO | exchange of groups with methane | 7.2 |
| N#Cc1cncc(C(=O)O)c1 + water, O = NC(=O)c1cncc(C(=O)O)c1 | addition of water to the C≡N bond | -19.1 |
| N#Cc1cncc(Cl)c1 + chlorine, ClCl = N#Cc1cncc(Cl)c1Cl + hydrogen chloride, Cl | chlorination of the aromatic ring | -25.8 |
| N#Cc1cncc(Cl)c1 + nitric acid, O[N+](=O)[O-] = N#Cc1cnc([N+](=O)[O-])c(Cl)c1 + water, O | nitration of the aromatic ring with nitric acid | -21.2 |
| N#Cc1cncc(Cl)c1 + water, O = NC(=O)c1cncc(Cl)c1 | addition of water to the C≡N bond | -19.3 |
| N#Cc1cncc(Cl)c1 + methane, C = hydrogen cyanide, C#N + Cc1cncc(Cl)c1 | exchange of groups with methane | 5.8 |
| N#Cc1cncc(Cl)c1 + nitric acid, O[N+](=O)[O-] = N#Cc1cncc(Cl)c1[N+](=O)[O-] + water, O | nitration of the aromatic ring with nitric acid | -17.2 |
| N#Cc1cncc(Cl)c1 + chlorine, ClCl = N#Cc1cnc(Cl)c(Cl)c1 + hydrogen chloride, Cl | chlorination of the aromatic ring | -28.1 |
| N#Cc1cncc(N)c1 + chlorine, ClCl = N#Cc1cc(N)cnc1Cl + hydrogen chloride, Cl | chlorination of the aromatic ring | -28.2 |
| N#Cc1cncc(N)c1 + chlorine, ClCl = N#Cc1cncc(N)c1Cl + hydrogen chloride, Cl | chlorination of the aromatic ring | -28.5 |
| N#Cc1cncc(N)c1 + nitric acid, O[N+](=O)[O-] = N#Cc1cc(N)cnc1[N+](=O)[O-] + water, O | nitration of the aromatic ring with nitric acid | -23.6 |
| N#Cc1cncc(N)c1 + nitric acid, O[N+](=O)[O-] = N#Cc1cnc([N+](=O)[O-])c(N)c1 + water, O | nitration of the aromatic ring with nitric acid | -28.5 |
| N#Cc1cncc(N)c1 + water, O = NC(=O)c1cncc(N)c1 | addition of water to the C≡N bond | -18.6 |
| N#Cc1cncc(N)c1 + methane, C = hydrogen cyanide, C#N + Cc1cncc(N)c1 | exchange of groups with methane | 7.9 |
| N#Cc1cncc(O)c1 + methane, C = hydrogen cyanide, C#N + Cc1cncc(O)c1 | exchange of groups with methane | 6.8 |
| N#Cc1cncc(O)c1 + chlorine, ClCl = N#Cc1cncc(O)c1Cl + hydrogen chloride, Cl | chlorination of the aromatic ring | -28.3 |
| N#Cc1cncc(O)c1 + nitric acid, O[N+](=O)[O-] = N#Cc1cc(O)cnc1[N+](=O)[O-] + water, O | nitration of the aromatic ring with nitric acid | -22.4 |
| N#Cc1cncc(O)c1 + water, O = NC(=O)c1cncc(O)c1 | addition of water to the C≡N bond | -18.9 |
| N#Cc1cncc(O)c1 + chlorine, ClCl = N#Cc1cc(O)cnc1Cl + hydrogen chloride, Cl | chlorination of the aromatic ring | -28.0 |
| N#Cc1cncc(O)c1 + nitric acid, O[N+](=O)[O-] = N#Cc1cncc(O)c1[N+](=O)[O-] + water, O | nitration of the aromatic ring with nitric acid | -24.4 |
| NC(=O)c1cncc(-c2ccccc2)c1 + nitric acid, O[N+](=O)[O-] = NC(=O)c1cncc(-c2ccccc2[N+](=O)[O-])c1 + water, O | nitration of the aromatic ring with nitric acid | -25.6 |
| NC(=O)c1cncc(-c2ccccc2)c1 + nitric acid, O[N+](=O)[O-] = NC(=O)c1cncc(-c2ccc([N+](=O)[O-])cc2)c1 + water, O | nitration of the aromatic ring with nitric acid | -29.9 |
| NC(=O)c1cncc(-c2ccccc2)c1 + chlorine, ClCl = NC(=O)c1cncc(-c2ccccc2Cl)c1 + hydrogen chloride, Cl | chlorination of the aromatic ring | -27.6 |
| NC(=O)c1cncc(-c2ccccc2)c1 + methane, C = Cc1cncc(-c2ccccc2)c1 + formamide, NC=O | exchange of groups with methane | 7.7 |
| NC(=O)c1cncc(-c2ccccc2)c1 + water, O = ammonia, N + O=C(O)c1cncc(-c2ccccc2)c1 | hydrolysis of the C(=O)-N bond | 0.4 |
| NC(=O)c1cncc(-c2ccccc2)c1 + chlorine, ClCl = NC(=O)c1cc(-c2ccccc2)cnc1Cl + hydrogen chloride, Cl | chlorination of the aromatic ring | -28.8 |
| NC(=O)c1cncc(C(=O)O)c1 + chlorine, ClCl = NC(=O)c1cc(C(=O)O)cnc1Cl + hydrogen chloride, Cl | chlorination of the aromatic ring | -28.3 |
| NC(=O)c1cncc(C(=O)O)c1 = 3-carbamoylpyridine, NC(=O)c1cccnc1 + carbon dioxide, O=C=O | loss of carbon dioxide | -5.6 |
| NC(=O)c1cncc(C(=O)O)c1 + methanol, CO = COC(=O)c1cncc(C(N)=O)c1 + water, O | esterification with methanol | -5.3 |
| NC(=O)c1cncc(C(=O)O)c1 + methylamine, CN = CNC(=O)c1cncc(C(N)=O)c1 + water, O | condensation of the acid with methylamine | -6.7 |
| NC(=O)c1cncc(C(=O)O)c1 + methane, C = Cc1cncc(C(N)=O)c1 + formic acid, O=CO | exchange of groups with methane | 8.0 |
| NC(=O)c1cncc(C(=O)O)c1 + nitric acid, O[N+](=O)[O-] = NC(=O)c1cc(C(=O)O)cnc1[N+](=O)[O-] + water, O | nitration of the aromatic ring with nitric acid | -24.1 |
| NC(=O)c1cncc(C(=O)O)c1 + chlorine, ClCl = NC(=O)c1cnc(Cl)c(C(=O)O)c1 + hydrogen chloride, Cl | chlorination of the aromatic ring | -25.1 |
| NC(=O)c1cncc(C(=O)O)c1 + nitric acid, O[N+](=O)[O-] = NC(=O)c1cncc(C(=O)O)c1[N+](=O)[O-] + water, O | nitration of the aromatic ring with nitric acid | -19.0 |